**Reaction thermochemistry (calculated, gas phase, 298.15 K, ±4 kJ/mol)**

reaction: reaction enthalpy (kJ/mol)
COC1CCC(C(C)C)SC1Cc1ccccc1 + chlorine (ClCl) -> COC1(Cl)CCC(C(C)C)SC1Cc1ccccc1 + hydrogen chloride (Cl): -139.3